# Bond strengths, computed (isolated molecules, 298.15 K, from a machine-learned potential, ±2 kJ/mol)

## C=CCS(=O)(=O)O

bond: radicals formed | bond dissociation enthalpy (kJ/mol)
C-S: allyl radical, [CH2]C=C + O=[S](=O)O | 269.5
C-H: C=C[CH]S(=O)(=O)O + hydrogen atom, [H] | 375.6
O-S: C=CC[S](=O)=O + hydroxyl radical, [OH] | 377.2
C-C: vinyl radical, [CH]=C + [CH2]S(=O)(=O)O | 434.7
O-H: C=CCS([O])(=O)=O + hydrogen atom, [H] | 455.4
C-H: C=[C]CS(=O)(=O)O + hydrogen atom, [H] | 461.2
C-H: [CH]=CCS(=O)(=O)O + hydrogen atom, [H] | 467.9

## FC(F)(F)CC=CCc1ccccc1

C-H: FC(F)(F)CC=C[CH]c1ccccc1 + hydrogen atom, [H] | 342.3
C-C: F[C](F)F + [CH2]C=CCc1ccccc1 | 363.9
C-C: [CH2]C=CCC(F)(F)F + phenyl radical, [c]1ccccc1 | 370.8
C-H: FC(F)(F)[CH]C=CCc1ccccc1 + hydrogen atom, [H] | 374.5
C-C: [CH]=CCC(F)(F)F + benzyl radical, [CH2]c1ccccc1 | 376.1
C-C: [CH2]C(F)(F)F + [CH]=CCc1ccccc1 | 438.0
C-H: FC(F)(F)CC=[C]Cc1ccccc1 + hydrogen atom, [H] | 454.4
C-H: FC(F)(F)C[C]=CCc1ccccc1 + hydrogen atom, [H] | 460.8
C-H: FC(F)(F)CC=CCc1c[c]ccc1 + hydrogen atom, [H] | 471.1
C-H: FC(F)(F)CC=CCc1[c]cccc1 + hydrogen atom, [H] | 471.1
C-H: FC(F)(F)CC=CCc1cc[c]cc1 + hydrogen atom, [H] | 472.7
C-F: fluorine atom, [F] + F[C](F)CC=CCc1ccccc1 | 535.3

## Nc1ccc(-c2ccno2)cc1

N-H: [NH]c1ccc(-c2ccno2)cc1 + hydrogen atom, [H] | 377.5
C-N: amino radical, [NH2] + [c]1ccc(-c2ccno2)cc1 | 440.6
C-H: Nc1c[c]c(-c2ccno2)cc1 + hydrogen atom, [H] | 471.8
C-H: Nc1[c]cc(-c2ccno2)cc1 + hydrogen atom, [H] | 475.1
C-H: Nc1ccc(-c2c[c]no2)cc1 + hydrogen atom, [H] | 488.3
C-H: Nc1ccc(-c2[c]cno2)cc1 + hydrogen atom, [H] | 506.2
C-C: Nc1cc[c]cc1 + [c]1ccno1 | 536.6

## COP(=O)(OC)Oc1cccc(C)c1

C-H: [CH2]c1cccc(OP(=O)(OC)OC)c1 + hydrogen atom, [H] | 375.8
C-O: methyl radical, [CH3] + COP([O])(=O)Oc1cccc(C)c1 | 379.7
O-P: CO[P](=O)OC + Cc1cccc([O])c1 | 380.9
C-H: [CH2]OP(=O)(OC)Oc1cccc(C)c1 + hydrogen atom, [H] | 418.1
C-C: COP(=O)(OC)Oc1c[c]ccc1 + methyl radical, [CH3] | 432.9
C-O: COP([O])(=O)OC + Cc1c[c]ccc1 | 440.5
O-P: methoxy radical, C[O] + CO[P](=O)Oc1cccc(C)c1 | 469.9
C-H: COP(=O)(OC)Oc1c[c]cc(C)c1 + hydrogen atom, [H] | 471.7
C-H: COP(=O)(OC)Oc1cc[c]c(C)c1 + hydrogen atom, [H] | 474.1
C-H: COP(=O)(OC)Oc1[c]c(C)ccc1 + hydrogen atom, [H] | 481.1
C-H: COP(=O)(OC)Oc1[c]ccc(C)c1 + hydrogen atom, [H] | 482.3